# Tautomers, calculated (isolated molecules, 298.15 K, machine-learned potential, ±0.4 kcal/mol)

tautomer A	tautomer B	ΔH (A to B) (kcal/mol)	ΔG (A to B) (kcal/mol)
CCC1CC1C=NO	CCC1CC1CN=O	16.5	16.0
CCC1COC1C(C)=O	C=C(O)C1OCC1CC	9.5	10.2
CCC1COC1C(C)=O	CCC1COC1=C(C)O	8.7	8.8
CCCc1ccccn1	CCC=C1C=CC=CN1	21.9	21.5
CCCc1nc(F)no1	CCC=C1N=C(F)NO1	30.1	29.7
CCCc1nc(F)no1	CCC=C1NC(F)=NO1	27.9	27.4
CCCc1nn[nH]n1	CCCc1nnn[nH]1	1.4	1.3
CCNNc1ccsn1	CCNN=c1ccs[nH]1	14.0	14.2